Computed bond dissociation enthalpy by substituent (isolated molecules, 298.15 K, ±2 kJ/mol):

| substituent | molecule | product | bond dissociation enthalpy (kJ/mol) |
| --- | --- | --- | --- |
| formyl | O=CC1CCOCC1 | O=CC1C[CH]OCC1 + [H] | 401.9 |
| methyl | CC1CCOCC1 | CC1C[CH]OCC1 + [H] | 392.5 |
| isopropyl | CC(C)C1CCOCC1 | CC(C)C1C[CH]OCC1 + [H] | 401.1 |
| methoxycarbonyl | COC(=O)C1CCOCC1 | COC(=O)C1C[CH]OCC1 + [H] | 402.3 |
| cyclopropyl | C1CC(C2CC2)CCO1 | [CH]1CC(C2CC2)CCO1 + [H] | 401.5 |

| substituent | molecule | product | bond dissociation enthalpy (kJ/mol) |
| --- | --- | --- | --- |
| methoxymethyl | COCCC(=O)OCB(O)O | COCCC([O])=O + [CH2]B(O)O | 364.9 |
| H | CC(=O)OCB(O)O | CC([O])=O + [CH2]B(O)O | 349.6 |
| 4-aminophenyl | Nc1ccc(CC(=O)OCB(O)O)cc1 | Nc1ccc(CC([O])=O)cc1 + [CH2]B(O)O | 354.2 |
| vinyl | C=CCC(=O)OCB(O)O | C=CCC([O])=O + [CH2]B(O)O | 353.7 |
| trimethylsilyl | C[Si](C)(C)CC(=O)OCB(O)O | C[Si](C)(C)CC([O])=O + [CH2]B(O)O | 349.3 |